Heats of reaction (computed, gas phase, 298.15 K, ±0.03 eV)

reaction: type, ΔH (eV), Gibbs energy of reaction (eV)
CC(C)(C)c1cnccc1CN + ClCl (chlorine) → CC(C)(C)c1cnc(Cl)cc1CN + Cl (hydrogen chloride): chlorination of the aromatic ring, -1.353, -1.332
CC(C)(C)c1cnccc1CN + O[N+](=O)[O-] (nitric acid) → CC(C)(C)c1cncc([N+](=O)[O-])c1CN + O (water): nitration of the aromatic ring with nitric acid, -1.144, -1.058
CC(C)(C)c1cnccc1CN + O[N+](=O)[O-] (nitric acid) → CC(C)(C)c1c(CN)ccnc1[N+](=O)[O-] + O (water): nitration of the aromatic ring with nitric acid, -0.965, -0.893
CC(C)(C)c1cnccc1CN + C (methane) → CC(C)C (isobutane) + Cc1cnccc1CN: exchange of groups with methane, -0.072, -0.211